Computed bond lengths and angles (gas phase, atoms numbered as in the SMILES, hydrogens last):

CO[C@@H](C)CCO

bond   length (Å)
C1-O2  1.412
O2-C3  1.428
C3-C4  1.518
C3-C5  1.518
C5-C6  1.521
C6-O7  1.414

angle     value (degrees)
C1-O2-C3  113.8
O2-C3-C4  111.5
O2-C3-C5  107.2
C4-C3-C5  111.8
C3-C5-C6  113.7
C5-C6-O7  113.0

O/N=C/[C@@H]1CCc2ncoc2S1

bond     length (Å)
O1-N2    1.400
N2=C3    1.273
C3-C4    1.493
C4-C5    1.535
C5-C6    1.530
C6-C7    1.486
C7:N8    1.394
N8:C9    1.287
C9:O10   1.359
O10:C11  1.365
C11-S12  1.734
S12-C4   1.830
C11:C7   1.353

angle        value (degrees)
O1-N2-C3     110.7
N2-C3-C4     118.3
C3-C4-C5     112.9
C3-C4-S12    109.5
C5-C4-S12    112.2
C4-C5-C6     113.9
C5-C6-C7     109.9
C6-C7-N8     125.8
C6-C7-C11    125.9
N8-C7-C11    108.3
C7-N8-C9     104.3
N8-C9-O10    115.1
C9-O10-C11   103.4
O10-C11-S12  120.2

CO[C@@]1(S(C)(=O)=O)CC[C@@H](C(=O)O)C[C@@H](CO)N1

bond     length (Å)
C1-O2    1.421
O2-C3    1.404
C3-S4    1.863
S4-C5    1.767
S4=O6    1.434
S4=O7    1.446
C3-C8    1.530
C8-C9    1.534
C9-C10   1.539
C10-C11  1.510
C11=O12  1.203
C11-O13  1.351
C10-C14  1.523
C14-C15  1.519
C15-C16  1.520
C16-O17  1.417
C15-N18  1.468
N18-C3   1.422

angle      value (degrees)
C1-O2-C3   116.0
O2-C3-S4   100.1
O2-C3-C8   114.9
O2-C3-N18  109.8
S4-C3-C8   106.0
S4-C3-N18  112.6
C8-C3-N18  112.8
C3-S4-C5   104.3
C3-S4-O6   109.4
C3-S4-O7   107.3
C5-S4-O6   109.1
C5-S4-O7   107.1
O6-S4-O7   118.7
C3-C8-C9   115.9

CO[C@@]1(S(C)(=O)=O)CC[C@H](C(=O)O)C[C@@H](CO)N1

bond     length (Å)
C1-O2    1.427
O2-C3    1.407
C3-S4    1.855
S4-C5    1.768
S4=O6    1.442
S4=O7    1.440
C3-C8    1.518
C8-C9    1.532
C9-C10   1.530
C10-C11  1.516
C11=O12  1.204
C11-O13  1.351
C10-C14  1.531
C14-C15  1.526
C15-C16  1.514
C16-O17  1.422
C15-N18  1.468
N18-C3   1.418

angle      value (degrees)
C1-O2-C3   117.8
O2-C3-S4   106.7
O2-C3-C8   106.6
O2-C3-N18  113.3
S4-C3-C8   109.7
S4-C3-N18  106.8
C8-C3-N18  113.7
C3-S4-C5   106.2
C3-S4-O6   106.4
C3-S4-O7   108.4
C5-S4-O6   107.8
C5-S4-O7   108.6
O6-S4-O7   118.7
C3-C8-C9   112.9

O=Cc1ccc(/C=N/O)nn1

bond     length (Å)
O1=C2    1.208
C2-C3    1.487
C3:C4    1.399
C4:C5    1.370
C5:C6    1.404
C6-C7    1.464
C7=N8    1.277
N8-O9    1.387
C6:N10   1.336
N10:N11  1.329
N11:C3   1.329

angle       value (degrees)
O1-C2-C3    122.8
C2-C3-C4    121.6
C2-C3-N11   114.6
C4-C3-N11   123.9
C3-C4-C5    116.8
C4-C5-C6    117.0
C5-C6-C7    122.7
C5-C6-N10   123.4
C7-C6-N10   113.9
C6-C7-N8    119.3
C7-N8-O9    110.7
C6-N10-N11  119.4
N10-N11-C3  119.5

O=Cc1ccc(/C=N\O)nn1

bond     length (Å)
O1=C2    1.208
C2-C3    1.487
C3:C4    1.392
C4:C5    1.375
C5:C6    1.403
C6-C7    1.470
C7=N8    1.280
N8-O9    1.394
C6:N10   1.345
N10:N11  1.321
N11:C3   1.333

angle       value (degrees)
O1-C2-C3    122.7
C2-C3-C4    121.7
C2-C3-N11   114.7
C4-C3-N11   123.6
C3-C4-C5    117.3
C4-C5-C6    117.0
C5-C6-C7    126.6
C5-C6-N10   122.5
C7-C6-N10   110.9
C6-C7-N8    131.7
C7-N8-O9    113.7
C6-N10-N11  120.1
N10-N11-C3  119.5